Electron affinities of radicals (computed, isolated molecules, 298.15 K, ±0.5 kcal/mol):

radical,anion,electron affinity (kcal/mol)
[CH2]C(=O)NC(C)C[N+](=O)[O-],[CH2-]C(=O)NC(C)C[N+](=O)[O-],45.5
CC(=O)[N]C(C)C[N+](=O)[O-],CC(=O)[N-]C(C)C[N+](=O)[O-],77.1
[CH2]C(=O)NCC(C)C#N,[CH2-]C(=O)NCC(C)C#N,44.1
CC(=O)[N]CC(C)C#N,CC(=O)[N-]CC(C)C#N,73.6
C[C](C#N)CNC(C)=O,CC(=O)NC[C-](C)C#N,38.7
[CH2]C(=O)NCC(C)C(C)=O,[CH2-]C(=O)NCC(C)C(C)=O,40.5
CC(=O)[N]CC(C)C(C)=O,CC(=O)[N-]CC(C)C(C)=O,69.5
C[C](CNC(C)=O)C(C)=O,CC(=O)NC[C-](C)C(C)=O,48.1
[CH2]C(=O)C(C)CNC(C)=O,[CH2-]C(=O)C(C)CNC(C)=O,58.5